Proton affinities, calculated (isolated molecules, 298.15 K, ±0.02 eV)

CCN1CCCCC1:

ion formed,atom,proton affinity (eV)
CC[NH+]1CCCCC1,N,10.150

COC(C)(OC)c1ccncc1:

ion formed,atom,proton affinity (eV)
COC(C)(OC)c1cc[nH+]cc1,N,9.892